Deprotonation enthalpies of C#CCC(C)OS(=O)(=O)O (computed, gas phase, 298.15 K, from a machine-learned potential, ±2 kJ/mol)

| ion formed | atom | deprotonation enthalpy (kJ/mol) |
| --- | --- | --- |
| C#CCC(C)OS(=O)(=O)[O-] | O | 1297.5 |